Bonds broken and formed, calculated (isolated molecules, 298.15 K, bond dissociation enthalpies in kJ/mol, machine-learned potential, ±2 kJ/mol)

NC(=O)C(CO)C(=O)NCF + N -> NCO + NC(=O)CC(=O)NCF: ΔH 44.1 kJ/mol
  broken: C-C in NC(=O)C(CO)C(=O)NCF 353.6, N-H in N 448.6
  formed: C-N in NCO 368.7, C-H in NC(=O)CC(=O)NCF 389.4